Geometry, computed (isolated molecules, Å, at the energy minimum):

C=CN(CO)NC(F)(F)Nc1cc(C(N)=O)ncn1, C9H12F2N6O2

Rotational constants (GHz): 0.600, 0.237, 0.189

31
C=CN(CO)NC(F)(F)Nc1cc(C(N)=O)ncn1
C 2.7197 -0.6971 0.3631
C -1.2725 -0.8927 -0.2389
H -5.0012 -0.7715 0.1057
C 2.6563 2.8841 0.1483
N -3.3158 0.3430 -0.2412
H 3.1121 2.4275 1.9838
H -1.7408 -5.2781 0.6051
O 2.5110 3.0376 1.5480
F 0.2291 0.9727 -2.1185
F 0.0247 3.0046 -1.4232
O -0.0911 -3.4010 0.1755
N -3.3549 -2.0011 0.1770
C -2.0197 -2.0138 0.0449
C -0.0608 1.6999 -1.0187
N -2.1315 -4.3673 0.4571
H 3.6959 2.9873 -0.1618
H 3.4953 -1.4382 0.4713
H -3.1212 -4.2016 0.5008
H -0.2045 -0.9586 -0.3518
N -1.3957 1.5261 -0.5814
N 0.8450 1.3571 0.0038
N 2.1872 1.6026 -0.3303
H 2.0576 3.6698 -0.2976
H 1.7036 -0.9930 0.5657
H -2.0348 2.2538 -0.8576
C 3.0517 0.5254 -0.0487
H 0.5872 1.7828 0.8881
C -3.9240 -0.8121 0.0162
C -1.9868 0.3021 -0.3602
H 4.0844 0.7791 -0.2544
C -1.3055 -3.3294 0.2299

C=Cc1cc(SC)c([C@@](O)([C@@H]2S[C@H](Cl)CC[C@H]2C(N)=O)[N+](=O)[O-])[nH]1, C14H18ClN3O4S2

Rotational constants (GHz): 0.214, 0.172, 0.141

42
C=Cc1cc(SC)c([C@@](O)([C@@H]2S[C@H](Cl)CC[C@H]2C(N)=O)[N+](=O)[O-])[nH]1
C -0.3670 -0.9592 -0.0933
H 1.7605 0.5302 -1.9269
C -0.1451 -2.3825 -0.6281
H 0.5756 -2.0493 -3.0695
C 0.2513 -3.3814 1.6940
H -1.4221 -0.8199 0.1462
H -0.0709 -4.1806 2.3634
C -0.9763 -2.6336 -1.8865
H 4.7187 1.2942 -0.1627
N -0.2852 -2.5696 -3.0552
Cl 0.9527 -1.9926 3.9231
H 1.2956 4.4214 0.5744
H 3.2535 0.4405 0.3844
C 0.7318 3.5344 0.3409
C 0.0644 0.1459 -1.0840
O -2.2310 0.4007 -1.7089
C 1.2040 2.4154 -0.3932
H -0.8401 -2.5564 -3.8945
H -1.8255 1.6443 0.1985
C 3.6969 1.4138 0.1905
H -1.6172 -3.3278 0.6080
C -0.5808 3.2890 0.6869
S 2.7930 2.2704 -1.1238
C -1.5070 4.1252 1.4236
O -0.7733 0.4346 -3.3149
H -0.4290 -4.4225 -0.0517
H -3.3841 4.4901 2.3013
O 1.1974 -0.2447 -1.7354
C -0.5511 -3.4386 0.4020
H -3.2039 2.8486 1.4902
C 0.1559 1.5100 -0.4662
N -0.9077 2.0563 0.1892
H -1.1109 5.0889 1.7153
C 0.0447 -2.0591 2.3920
C -2.7617 3.8005 1.7530
H 1.3171 -3.5130 1.5015
O -2.1591 -2.9089 -1.8254
N -1.0948 0.3189 -2.1537
H 3.6908 2.0173 1.0937
H 0.9147 -2.4862 -0.8628
S 0.6273 -0.6551 1.4127
H -1.0020 -1.9096 2.6517

C#C/C=N/OC(=O)Cc1ccc(F)cc1, C11H8FNO2

Rotational constants (GHz): 0.730, 0.412, 0.288

23
C#C/C=N/OC(=O)Cc1ccc(F)cc1
H 0.1349 2.6861 -1.4059
H 2.0833 -0.6972 2.9714
F -4.0594 1.4211 -0.4500
C -1.0039 -0.4519 -0.8559
C -2.7650 1.1426 -0.6771
C -1.8977 2.1835 -0.9555
H -0.6524 -1.4727 -0.8007
C -0.5612 1.8858 -1.1906
C 1.6087 -1.2849 2.1927
C 1.3566 0.2714 -1.4073
O 2.8254 1.9391 -0.4954
H 1.5204 -0.8012 -1.4344
C 2.2216 0.9172 -0.3545
C -0.1032 0.5691 -1.1464
C 0.9751 -2.5158 2.5193
C -2.3461 -0.1732 -0.6223
N 1.6006 -0.8924 0.9735
O 2.2865 0.3265 0.8884
H 1.6719 0.7115 -2.3507
H -2.2678 3.1971 -0.9852
H -3.0569 -0.9543 -0.3979
C 0.4482 -3.5479 2.8528
H -0.0196 -4.4597 3.1316

C[Si](C)(C)[C@@H]1C=CCCC1, C9H18Si

Rotational constants (GHz): 1.896, 0.726, 0.650

28
C[Si](C)(C)[C@@H]1C=CCCC1
H -0.7806 -1.5963 -0.4030
C -1.0522 1.1133 0.6532
H 3.4851 -0.8519 -1.0284
H -2.9278 -1.3627 -1.6648
C 1.4462 -1.0801 1.5586
H -0.1319 1.2574 -1.2516
C -2.4554 -0.5133 -1.1701
C 2.3547 1.6857 0.6354
H -0.5173 -0.9716 -2.0212
H -4.1037 0.0270 0.1194
Si 1.5046 0.1036 0.1139
H 0.8619 -0.6644 2.3805
C 2.4454 -0.6702 -1.3049
C -0.9510 -0.7289 -1.0502
H 2.4433 -0.0191 -2.1807
H 0.9992 -2.0353 1.2806
C -2.2888 0.7285 0.9850
H 3.3918 1.4936 0.9145
H -2.6411 0.3692 -1.7876
H 1.8621 2.1435 1.4939
H -3.0887 -1.2426 0.7594
H 2.3596 2.4157 -0.1757
C -0.2496 0.5027 -0.4609
H 2.4523 -1.2817 1.9302
H 2.0081 -1.6254 -1.5980
C -3.0651 -0.2966 0.2092
H -2.7757 1.1948 1.8333
H -0.5852 1.9050 1.2299

COc1csc(SC)n1, C5H7NOS2

Rotational constants (GHz): 2.344, 0.763, 0.580

16
COc1csc(SC)n1
C -0.6272 -2.6860 -2.0251
H 0.4056 1.7865 2.8453
C 0.0826 0.6023 0.5180
H 1.5515 2.2408 0.7269
N -0.1491 -0.4718 -0.2998
S 0.8452 -1.7501 -2.4633
H -0.6885 -3.4947 -2.7490
H -1.5064 -2.0530 -2.0896
C -0.5586 1.8860 2.3439
S 1.9710 0.7090 -1.1526
O -0.8080 0.7693 1.5095
C 0.7686 -0.5326 -1.2197
H -0.5743 2.8117 1.7659
C 1.1765 1.3655 0.2296
H -1.3549 1.8995 3.0794
H -0.5341 -3.0827 -1.0194

C1=C(Oc2ccccc2)C[C@@H]1c1ccccc1, C16H14O

Rotational constants (GHz): 1.367, 0.203, 0.188

31
C1=C(Oc2ccccc2)C[C@@H]1c1ccccc1
C -3.5632 2.8556 -1.7007
C 2.4001 -2.4840 2.1996
H -2.3654 -1.7167 1.0070
H 4.5758 -0.1954 -0.0264
H -4.4062 3.5277 -1.6221
C -1.7392 -1.1706 0.3027
C -3.1782 2.0958 -0.5997
H -1.2280 1.8000 -3.9105
C -1.7001 0.3904 0.5096
C 3.7343 -2.2610 2.5221
C -1.7781 1.8846 -2.9836
C 2.6369 -1.0533 0.2637
H -1.9742 -1.4706 -0.7174
C -1.3953 1.1316 -1.8813
H 0.5642 0.9243 1.0455
H 1.7706 -3.1218 2.8025
C -0.2823 -1.1089 0.6377
C 1.8659 -1.8762 1.0740
H 5.5549 -1.2611 1.9808
C -2.0939 1.2246 -0.6757
H -3.1616 3.3386 -3.7537
H 2.1990 -0.5994 -0.6132
H -2.2819 0.6942 1.3812
C -0.2148 0.2208 0.7980
H -0.5438 0.4659 -1.9497
H -3.7248 2.1806 0.3310
C 3.9680 -0.8332 0.5994
C 4.5195 -1.4341 1.7265
H 4.1574 -2.7323 3.3977
C -2.8653 2.7503 -2.8969
O 0.5496 -2.1667 0.7521